Geometry, calculated (gas phase, Å, at the energy minimum):

13
C4H4ClN3O
H 2.706 -1.131 1.742
H -1.427 1.593 0.988
C 0.036 0.093 0.237
N 2.001 -0.958 1.051
H -2.474 1.180 -1.331
C 1.016 -0.077 1.331
H 2.014 -1.429 0.165
N 0.125 -0.597 -0.960
C -1.051 0.918 0.243
O 0.918 0.537 2.379
N -1.647 0.733 -0.980
Cl -1.322 -0.680 -3.218
C -0.896 -0.182 -1.648
SMILES: NC(=O)c1c[nH]c(Cl)n1

42
C13H20N6O3
H -0.811 -3.236 -3.229
H -0.491 3.981 5.726
C 0.103 -0.904 -0.515
H -3.023 -3.170 -2.065
N 0.453 1.188 0.684
C -2.131 -2.729 -1.617
C 0.627 0.573 -0.627
C 1.354 -1.750 1.314
H 0.645 5.038 1.899
N -0.351 2.411 4.428
H 1.689 2.627 -1.519
H 1.209 -2.085 2.336
C -0.576 0.858 -1.540
O 0.070 -1.428 0.806
C -0.910 -3.465 -2.165
C -0.260 3.708 4.706
H -1.048 1.828 -1.410
N 1.945 0.758 -1.191
O 0.972 3.320 0.068
H 1.211 -3.670 -1.963
H -1.861 -0.148 -0.076
H -1.718 -1.098 -2.941
H -3.127 -0.838 -1.935
C 0.358 4.302 2.637
N 0.082 4.696 3.868
C 0.594 2.499 0.902
C -2.109 -1.233 -1.930
O 2.000 1.880 -2.061
C 0.276 2.949 2.297
N -0.075 2.028 3.184
C -1.284 -0.397 -0.968
N 0.735 -1.722 -1.487
H 1.832 -2.541 0.735
H -0.294 0.709 -2.579
C 0.400 -3.141 -1.463
H 2.012 -0.875 1.316
H -1.070 -4.543 -2.080
H 1.720 -1.519 -1.567
H 0.345 -3.523 -0.437
H 2.611 0.939 -0.446
H -2.211 -2.887 -0.537
H 0.107 0.612 1.442
SMILES: CO[C@@]12NCCCC[C@@H]1C[C@@]2(NO)NC(=O)c1cncnn1

42
C13H20N6O3
O 3.257 -0.788 1.203
C 0.567 1.010 -0.447
N -0.865 0.927 -0.655
H -0.879 -0.594 0.977
C -0.986 -2.600 2.425
H -4.054 -3.935 3.915
H 2.417 1.161 -1.535
C -0.908 -3.709 3.273
H -2.520 2.032 -1.215
O 1.339 -2.584 2.022
O 0.912 2.250 0.090
C 1.480 0.611 -1.633
H -1.101 0.047 -1.098
N -2.143 -2.017 2.150
N -3.254 -2.507 2.696
C 1.103 -0.249 0.329
C 0.238 2.032 -3.367
H 2.583 -1.267 -0.992
H 0.772 2.867 -2.905
C 1.603 -0.805 -1.021
H 1.789 0.570 -3.736
H -0.808 2.689 1.191
C -1.222 2.034 -2.922
H 0.877 -1.492 -1.457
H -1.721 1.162 -3.357
C -1.448 2.039 -1.415
C -3.132 -3.564 3.493
N 0.059 -0.974 1.019
N 2.160 0.130 1.260
C 0.260 -2.042 1.797
H -1.049 2.961 -0.995
H 0.711 3.483 1.673
C 0.951 0.717 -3.052
H 0.258 -0.108 -3.245
N -2.003 -4.206 3.822
H 0.046 -4.169 3.488
H 0.443 1.769 2.059
H -1.728 2.912 -3.330
H 0.265 2.200 -4.445
C 0.265 2.556 1.326
H 2.892 -1.549 1.681
H 2.572 0.996 0.931
SMILES: CO[C@@]12NCCCC[C@@H]1C[C@]2(NO)NC(=O)c1cncnn1

37
C13H15N3O4S2
C 0.700 1.216 -0.228
S -1.500 -2.357 3.506
H -1.413 1.229 -0.367
C 2.295 -0.083 -2.907
H 1.748 -0.302 -3.824
C -2.187 -1.027 1.380
H -3.806 -1.568 -1.357
O 0.022 1.965 2.551
C 1.101 -0.215 0.139
O 2.775 1.983 0.724
O -2.362 2.206 1.860
H 3.149 -0.191 -0.597
H 0.238 -0.862 -0.033
O 1.865 -1.064 -1.985
H 3.364 -0.199 -3.115
C -3.374 -1.757 -0.384
N -3.574 -2.990 0.116
H 1.340 -0.245 1.205
N -2.709 -0.756 0.173
N -0.659 1.563 0.224
H 0.307 2.528 -1.860
H -0.375 -0.261 4.100
C -0.982 -0.723 3.337
H 1.245 3.267 0.425
H -0.073 0.844 -2.199
H 2.021 1.980 -3.348
H 2.819 1.712 -1.822
C 0.671 1.505 -1.746
C -2.318 -2.286 1.986
H 2.504 -1.784 -0.207
C 2.257 -0.817 -0.645
H -3.193 -4.253 1.700
C -1.410 -0.134 2.191
C 1.650 2.242 0.382
C 2.013 1.348 -2.459
C -3.042 -3.258 1.301
S -1.105 1.546 1.782
SMILES: O=C[C@@]1(NS(=O)(=O)c2csc3cncnc23)CCCOCC1

21
C6H13BrSi
H -1.619 0.149 -3.368
H -0.078 0.931 -1.089
C -0.613 -1.119 -1.169
C 0.597 0.055 0.735
H 1.302 -0.145 -1.290
H -1.304 1.048 1.149
C 0.356 -0.020 -0.756
Si -1.006 -1.148 -3.006
C 1.335 1.285 1.310
H -1.943 -2.241 -3.312
H 0.811 0.613 3.324
C -0.593 0.397 1.661
C 0.386 1.220 2.527
H 2.405 1.203 1.485
H 0.030 2.158 2.946
H 1.080 -0.860 1.082
Br 0.122 -2.893 -0.738
H 1.137 2.171 0.705
H 0.252 -1.318 -3.754
H -1.525 -1.062 -0.574
H -1.132 -0.424 2.131
SMILES: [SiH3][C@@H](Br)CC1CCC1

31
C10H19NS
C 1.604 0.196 -3.915
C -0.407 0.599 3.179
H -1.678 0.537 0.843
H 1.236 1.219 -3.951
H -1.483 -1.523 -0.574
H -0.610 -0.995 -2.769
H -0.054 1.163 4.043
C -0.594 0.708 0.767
C -0.782 0.889 -1.733
H 1.345 -0.642 3.099
C 0.076 -0.662 0.616
H 2.630 0.181 -4.274
H -1.870 0.764 -1.707
H -1.486 0.469 3.302
S 1.627 -0.447 -2.235
C 0.259 -0.772 3.114
C -0.326 1.576 -0.451
H 0.073 -2.322 -0.770
N -0.203 1.413 1.984
H 0.748 1.777 -0.510
H 0.016 -1.350 4.008
H 0.996 -0.439 -4.559
C -0.405 -1.347 -0.658
H 0.779 1.661 1.912
H -1.250 -1.732 1.917
C -0.163 -0.498 -1.905
H 1.157 -0.486 0.536
H -0.561 1.514 -2.599
H 0.338 -2.470 1.766
H -0.832 2.534 -0.330
C -0.179 -1.512 1.855
SMILES: CS[C@@H]1CC[C@@H]2NCCC[C@H]2C1